**Enthalpies of homolysis (computed, gas phase, 298.15 K, some bonds left out, from a machine-learned potential, ±0.6 kcal/mol)**

C#CCC(OC)N1CCCC1Cl:

| bond | radicals formed | enthalpy of homolysis (kcal/mol) |
| --- | --- | --- |
| C-H | [C]#CCC(OC)N1CCCC1Cl + hydrogen atom, [H] | 134.4 |
| C-C | [C]#C + [CH2]C(OC)N1CCCC1Cl | 127.5 |
| C-H | C#CCC(OC)N1C[CH]CC1Cl + hydrogen atom, [H] | 99.7 |
| C-H | C#CCC(O[CH2])N1CCCC1Cl + hydrogen atom, [H] | 98.4 |
| C-H | C#CC[C](OC)N1CCCC1Cl + hydrogen atom, [H] | 94.2 |
| C-H | C#CCC(OC)N1CCC[C]1Cl + hydrogen atom, [H] | 94.0 |
| C-H | C#CCC(OC)N1[CH]CCC1Cl + hydrogen atom, [H] | 91.3 |
| C-H | C#C[CH]C(OC)N1CCCC1Cl + hydrogen atom, [H] | 91.0 |
| C-O | C#CCC([O])N1CCCC1Cl + methyl radical, [CH3] | 85.2 |
| C-N | C#CC[CH]OC + ClC1CCC[N]1 | 84.9 |
| C-O | C#CC[CH]N1CCCC1Cl + methoxy radical, C[O] | 84.2 |
| C-Cl | C#CCC(OC)N1[CH]CCC1 + chlorine atom, [Cl] | 82.2 |
| C-C | C#C[CH2] + CO[CH]N1CCCC1Cl | 74.7 |

O=S(=O)(O)Oc1cccc(CS)c1:

| bond | radicals formed | enthalpy of homolysis (kcal/mol) |
| --- | --- | --- |
| C-H | O=S(=O)(O)Oc1[c]ccc(CS)c1 + hydrogen atom, [H] | 115.7 |
| C-H | O=S(=O)(O)Oc1[c]c(CS)ccc1 + hydrogen atom, [H] | 115.6 |
| C-H | O=S(=O)(O)Oc1cc[c]c(CS)c1 + hydrogen atom, [H] | 113.8 |
| C-H | O=S(=O)(O)Oc1c[c]cc(CS)c1 + hydrogen atom, [H] | 113.3 |
| O-H | [O]S(=O)(=O)Oc1cccc(CS)c1 + hydrogen atom, [H] | 109.2 |
| C-O | [O]S(=O)(=O)O + SCc1c[c]ccc1 | 101.9 |
| C-C | O=S(=O)(O)Oc1c[c]ccc1 + [CH2]S | 97.0 |
| O-S | O=[S](=O)Oc1cccc(CS)c1 + hydroxyl radical, [OH] | 92.3 |
| S-H | O=S(=O)(O)Oc1cccc(C[S])c1 + hydrogen atom, [H] | 87.8 |
| C-H | O=S(=O)(O)Oc1cccc([CH]S)c1 + hydrogen atom, [H] | 84.3 |
| C-S | [CH2]c1cccc(OS(=O)(=O)O)c1 + sulfanyl radical, [SH] | 62.4 |
| O-S | O=[S](=O)O + [O]c1cccc(CS)c1 | 61.0 |

Cc1cc2c(o1)NCC2:

| bond | radicals formed | enthalpy of homolysis (kcal/mol) |
| --- | --- | --- |
| C-H | Cc1[c]c2c(o1)NCC2 + hydrogen atom, [H] | 118.7 |
| C-C | methyl radical, [CH3] + [c]1cc2c(o1)NCC2 | 111.4 |
| C-H | Cc1cc2c(o1)N[CH]C2 + hydrogen atom, [H] | 92.1 |
| C-H | Cc1cc2c(o1)NC[CH]2 + hydrogen atom, [H] | 85.9 |
| C-H | [CH2]c1cc2c(o1)NCC2 + hydrogen atom, [H] | 83.1 |
| N-H | Cc1cc2c(o1)[N]CC2 + hydrogen atom, [H] | 70.9 |

CS(=O)(=O)C1CC1CC(=O)O:

| bond | radicals formed | enthalpy of homolysis (kcal/mol) |
| --- | --- | --- |
| O-H | CS(=O)(=O)C1CC1CC([O])=O + hydrogen atom, [H] | 110.8 |
| C-O | CS(=O)(=O)C1CC1C[C]=O + hydroxyl radical, [OH] | 110.3 |
| C-H | CS(=O)(=O)C1[CH]C1CC(=O)O + hydrogen atom, [H] | 109.8 |
| C-H | CS(=O)(=O)[C]1CC1CC(=O)O + hydrogen atom, [H] | 108.4 |
| C-H | CS(=O)(=O)C1C[C]1CC(=O)O + hydrogen atom, [H] | 106.9 |
| C-H | [CH2]S(=O)(=O)C1CC1CC(=O)O + hydrogen atom, [H] | 104.0 |
| C-C | CS(=O)(=O)C1[CH]C1 + [CH2]C(=O)O | 97.2 |
| C-H | CS(=O)(=O)C1CC1[CH]C(=O)O + hydrogen atom, [H] | 92.5 |
| C-C | [CH2]C1CC1S(C)(=O)=O + O=[C]O | 91.5 |
| C-S | C[S](=O)=O + O=C(O)CC1[CH]C1 | 83.9 |
| C-S | methyl radical, [CH3] + O=C(O)CC1CC1[S](=O)=O | 74.8 |

CC(=O)Nc1ccc([N+](=O)[O-])nc1:

| bond | radicals formed | enthalpy of homolysis (kcal/mol) |
| --- | --- | --- |
| C-H | CC(=O)Nc1c[c]c([N+](=O)[O-])nc1 + hydrogen atom, [H] | 115.1 |
| C-H | CC(=O)Nc1[c]cc([N+](=O)[O-])nc1 + hydrogen atom, [H] | 113.7 |
| C-N | CC([NH])=O + O=[N+]([O-])c1cc[c]cn1 | 111.7 |
| C-H | CC(=O)Nc1[c]nc([N+](=O)[O-])cc1 + hydrogen atom, [H] | 107.4 |
| N-H | CC(=O)[N]c1ccc([N+](=O)[O-])nc1 + hydrogen atom, [H] | 99.4 |
| C-H | [CH2]C(=O)Nc1ccc([N+](=O)[O-])nc1 + hydrogen atom, [H] | 98.1 |
| C-C | methyl radical, [CH3] + O=[C]Nc1ccc([N+](=O)[O-])nc1 | 89.6 |
| C-N | acetyl radical, C[C]=O + [NH]c1ccc([N+](=O)[O-])nc1 | 85.1 |
| C-N | CC(=O)Nc1cc[c]nc1 + O=[N+][O-] | 68.0 |

CC(=O)c1cn[nH]n1:

| bond | radicals formed | enthalpy of homolysis (kcal/mol) |
| --- | --- | --- |
| C-H | CC(=O)c1[c]n[nH]n1 + hydrogen atom, [H] | 121.2 |
| N-H | CC(=O)C1=N[N]N=C1 + hydrogen atom, [H] | 112.3 |
| C-C | acetyl radical, C[C]=O + [c]1cn[nH]n1 | 105.3 |
| C-H | [CH2]C(=O)c1cn[nH]n1 + hydrogen atom, [H] | 96.0 |
| C-C | methyl radical, [CH3] + O=[C]c1cn[nH]n1 | 88.1 |

CC(C)(C)c1c(S)cccc1Cc1ccccc1:

| bond | radicals formed | enthalpy of homolysis (kcal/mol) |
| --- | --- | --- |
| C-H | CC(C)(C)c1c(S)c[c]cc1Cc1ccccc1 + hydrogen atom, [H] | 113.0 |
| C-H | CC(C)(C)c1c(S)cccc1Cc1cc[c]cc1 + hydrogen atom, [H] | 112.9 |
| C-H | CC(C)(C)c1c(S)cccc1Cc1c[c]ccc1 + hydrogen atom, [H] | 112.4 |
| C-H | CC(C)(C)c1c(S)cccc1Cc1[c]cccc1 + hydrogen atom, [H] | 112.4 |
| C-H | CC(C)(C)c1c(Cc2ccccc2)[c]ccc1S + hydrogen atom, [H] | 111.7 |
| C-H | CC(C)(C)c1c(S)[c]ccc1Cc1ccccc1 + hydrogen atom, [H] | 111.1 |
| C-H | [CH2]C(C)(C)c1c(S)cccc1Cc1ccccc1 + hydrogen atom, [H] | 96.0 |
| C-C | [CH2]c1cccc(S)c1C(C)(C)C + phenyl radical, [c]1ccccc1 | 92.4 |
| C-H | CC(C)(C)c1c(S)cccc1[CH]c1ccccc1 + hydrogen atom, [H] | 83.9 |
| C-C | tert-butyl radical, C[C](C)C + Sc1[c]c(Cc2ccccc2)ccc1 | 83.6 |
| S-H | CC(C)(C)c1c([S])cccc1Cc1ccccc1 + hydrogen atom, [H] | 80.0 |
| C-C | CC(C)(C)c1[c]cccc1S + benzyl radical, [CH2]c1ccccc1 | 77.1 |
| C-S | CC(C)(C)c1[c]cccc1Cc1ccccc1 + sulfanyl radical, [SH] | 75.4 |
| C-C | methyl radical, [CH3] + C[C](C)c1c(S)cccc1Cc1ccccc1 | 67.1 |

CN(C)c1cccc(C(=O)OCCN)c1:

| bond | radicals formed | enthalpy of homolysis (kcal/mol) |
| --- | --- | --- |
| C-H | CN(C)c1cc[c]c(C(=O)OCCN)c1 + hydrogen atom, [H] | 114.4 |
| C-H | CN(C)c1c[c]cc(C(=O)OCCN)c1 + hydrogen atom, [H] | 112.4 |
| C-H | CN(C)c1[c]c(C(=O)OCCN)ccc1 + hydrogen atom, [H] | 112.2 |
| C-H | CN(C)c1[c]ccc(C(=O)OCCN)c1 + hydrogen atom, [H] | 111.3 |
| C-C | CN(C)c1c[c]ccc1 + NCCO[C]=O | 107.5 |
| N-H | CN(C)c1cccc(C(=O)OCC[NH])c1 + hydrogen atom, [H] | 100.6 |
| C-O | CN(C)c1cccc([C]=O)c1 + NCC[O] | 100.0 |
| C-H | CN(C)c1cccc(C(=O)O[CH]CN)c1 + hydrogen atom, [H] | 97.8 |
| C-N | C[N]C + NCCOC(=O)c1c[c]ccc1 | 95.2 |
| C-H | CN(C)c1cccc(C(=O)OC[CH]N)c1 + hydrogen atom, [H] | 91.8 |
| C-H | [CH2]N(C)c1cccc(C(=O)OCCN)c1 + hydrogen atom, [H] | 90.7 |
| C-O | CN(C)c1cccc(C([O])=O)c1 + [CH2]CN | 89.8 |
| C-N | [CH2]COC(=O)c1cccc(N(C)C)c1 + amino radical, [NH2] | 87.1 |
| C-C | [CH2]OC(=O)c1cccc(N(C)C)c1 + [CH2]N | 82.6 |
| C-N | methyl radical, [CH3] + C[N]c1cccc(C(=O)OCCN)c1 | 70.7 |